Enthalpies of isomers, computed (gas phase, 298.15 K)

**C10H13NO (±0.2 kcal/mol)**

| isomer | ΔH relative to the lowest isomer listed (kcal/mol) |
| --- | --- |
| C=C(C)[C@@H]1CC[C@H](CC#N)C1=O | 0.1 |
| C=C(C)[C@@H]1CC[C@@H](CC#N)C1=O | 0.0 |

**C17H22N2O5 (±1 kcal/mol)**

| isomer | ΔH relative to the lowest isomer listed (kcal/mol) |
| --- | --- |
| O=C(OCCC1CC1)c1coc(/N=C/[C@@H]2CCC[C@@H]([N+](=O)[O-])C2)c1 | 76.8 |
| COC(=O)[C@@]1([C@@H](C)c2cocn2)c2cc(O)[nH]c2CC[C@@H]1CCO | 0.0 |

**C10H14N6O (±0.3 kcal/mol)**

| isomer | ΔH relative to the lowest isomer listed (kcal/mol) |
| --- | --- |
| C=C(/N=C/[C@@H]1NC[C@H]2OCC[C@H]12)n1ncnn1 | 13.7 |
| C=C(/N=C/[C@@H]1NC[C@@H]2OCC[C@@H]12)n1ncnn1 | 13.5 |
| C=C(/N=C/[C@@H]1NC[C@H]2OCC[C@@H]12)n1ncnn1 | 0.3 |
| C=C(/N=C/[C@@H]1NC[C@@H]2OCC[C@H]12)n1ncnn1 | 0.0 |

**C12H14FN5O (±0.3 kcal/mol)**

| isomer | ΔH relative to the lowest isomer listed (kcal/mol) |
| --- | --- |
| CN(c1cncnc1)[C@@]1(O)CNc2cc[nH]c2[C@@H]1F | 1.0 |
| CN(c1cncnc1)[C@@]1(O)CNc2cc[nH]c2[C@H]1F | 0.0 |

**C9H13F2P (±0.2 kcal/mol)**

| isomer | ΔH relative to the lowest isomer listed (kcal/mol) |
| --- | --- |
| CP(C)[C@H]1C=C[C@H](C(F)F)C=C1 | 0.1 |
| CP(C)[C@H]1C=C[C@@H](C(F)F)C=C1 | 0.0 |

**C17H21N3O2 (±0.9 kcal/mol)**

| isomer | ΔH relative to the lowest isomer listed (kcal/mol) |
| --- | --- |
| C[C@@H](O[C@H]1C[C@@H]2C[C@@H](C=O)CN[C@@H]21)c1n[nH]c2ccccc12 | 44.9 |
| CC(C)c1cccc(OC(=O)c2nncc(C(C)(C)C)n2)c1 | 27.2 |
| COC(=O)c1ccc(NCc2nccnc2C(C)(C)C)cc1 | 5.7 |
| CC[C@@H]1CCCC[C@H](C(=O)Oc2ncnc3ccccc23)N1 | 0.0 |